## Computed proton affinities of Nc1nc2ccc(Cc3ccccc3)cc2[nH]1 (isolated molecules, 298.15 K, from a machine-learned potential, ±0.6 kcal/mol)

ion formed: atom; proton affinity (kcal/mol)
Nc1[nH]c2cc(Cc3ccccc3)ccc2[nH+]1: N; 234.9
[NH3+]c1nc2ccc(Cc3ccccc3)cc2[nH]1: N; 201.8